Isomers (calculated, isolated molecules, 298.15 K):

C14H17NO (±1.1 kJ/mol)

isomer,enthalpy above the lowest of these (kJ/mol)
CC(=O)NC/C=C/c1cccc(C2CC2)c1,0
CC(=O)NC/C=C\c1cccc(C2CC2)c1,5

C11H18O2 (±1 kJ/mol)

isomer,enthalpy above the lowest of these (kJ/mol)
CC(=O)O[C@H]1CC[C@H](C2CCC2)C1,0
CC(=O)O[C@H]1CC[C@@H](C2CCC2)C1,2

C12H12F2O2 (±1.1 kJ/mol)

isomer,enthalpy above the lowest of these (kJ/mol)
O=C(/C=C/C(F)F)OCCc1ccccc1,0
O=C(/C=C\C(F)F)OCCc1ccccc1,2

C13H10N6OS (±4 kJ/mol)

isomer,enthalpy above the lowest of these (kJ/mol)
O=C(Nc1ccnc2c1CC2)Nc1nnnc2sccc12,0
O=C(C/C=C/Cc1nnsn1)c1nncc2cccnc12,70
Cc1ccc(C(=O)c2cc(Sc3cc[nH]n3)cnn2)nn1,117

C8H10O (±1.7 kJ/mol)

isomer,enthalpy above the lowest of these (kJ/mol)
C=C[C@H]1CC=CC(=O)C1,0
CC#C[C@H]1CCCC1=O,65
C=CCC(=O)CC#CC,135
C=C/C=C(\O)CC#CC,156
C=CC[C@H](C#CC)C=O,156
CC#C/C=C\C=C\OC,190
C#CC/C=C/C(=C)OC,216
C#CC/C(=C/O)C1CC1,221
C=C(C)C=C=C[C@H]1CO1,226
C#CC(=C)CO/C=C/C,226
C#CCC(=C)COC=C,234
C#C[C@H]1CC[C@@H]1[C@H]1CO1,266

C4H9NO2 (±0.7 kJ/mol)

isomer,enthalpy above the lowest of these (kJ/mol)
COC[C@H]1N[C@@H]1O,0
COC[C@H]1N[C@H]1O,1

C11H13NO2 (±3 kJ/mol)

isomer,enthalpy above the lowest of these (kJ/mol)
CC(=O)C/C(O)=C/c1ccc(N)cc1,0
Nc1ccc(/C=C/C(=O)CCO)cc1,18
CC(=O)C/C=C(\O)Cc1ccncc1,29
O=C(/C=C/CCO)Cc1ccncc1,73
COCCC(=O)/C=C/c1ccncc1,106
COC/C=C/C(=O)Cc1ccncc1,118

C8H7F3O2 (±1 kJ/mol)

isomer,enthalpy above the lowest of these (kJ/mol)
C#C[C@H]1CC[C@H](OC(F)(F)F)C1=O,0
C#C[C@H]1CC[C@@H](OC(F)(F)F)C1=O,3